## Electron affinities of radicals, calculated (isolated molecules, 298.15 K, ±1.9 kJ/mol)

radical: anion; electron affinity (kJ/mol)
N[CH]C(=O)NCCO: N[CH-]C(=O)NCCO; 140.6
NCC(=O)[N]CCO: NCC(=O)[N-]CCO; 309.4
N#C[CH]C=NCS: N#C[CH-]C=NCS; 253.3
N#CCC=NC[S]: N#CCC=NC[S-]; 250.1
[O]Cc1cc(F)n[nH]1: [O-]Cc1cc(F)n[nH]1; 268.4
OCC1=CC(F)=N[N]1: OCc1cc(F)n[n-]1; 323.9